**Bond dissociation enthalpies, calculated (isolated molecules, 298.15 K, from a machine-learned potential, ±1.9 kJ/mol)**

**CSCC#C[SiH3]**

bond: radicals formed | bond dissociation enthalpy (kJ/mol)
- C-S: [CH3] + [SiH3]C#CC[S] | 315
- C-S: C[S] + [CH2]C#C[SiH3] | 252
- C-C: [CH2]SC + [C]#C[SiH3] | 483
- C-Si: [C]#CCSC + [SiH3] | 534
- C-H: [CH2]SCC#C[SiH3] + [H] | 396
- C-H: CS[CH]C#C[SiH3] + [H] | 346
- Si-H: CSCC#C[SiH2] + [H] | 380

**FCC#CCC(F)(F)F**

- C-F: [F] + [CH2]C#CCC(F)(F)F | 409
- C-C: [CH2]F + [C]#CCC(F)(F)F | 518
- C-C: [C]#CCF + [CH2]C(F)(F)F | 527
- C-C: [CH2]C#CCF + F[C](F)F | 366
- C-F: FCC#CC[C](F)F + [F] | 534
- C-H: F[CH]C#CCC(F)(F)F + [H] | 373
- C-H: FCC#C[CH]C(F)(F)F + [H] | 386

**FCC#CCC1CC1**

- C-F: [F] + [CH2]C#CCC1CC1 | 409
- C-C: [CH2]F + [C]#CCC1CC1 | 514
- C-C: [C]#CCF + [CH2]C1CC1 | 514
- C-C: [CH2]C#CCF + [CH]1CC1 | 366
- C-H: F[CH]C#CCC1CC1 + [H] | 371
- C-H: FCC#C[CH]C1CC1 + [H] | 359
- C-H: FCC#CC[C]1CC1 + [H] | 448
- C-H: FCC#CCC1[CH]C1 + [H] | 455

**FCC#CCF**

- C-F: [F] + [CH2]C#CCF | 406
- C-C: [CH2]F + [C]#CCF | 515
- C-H: F[CH]C#CCF + [H] | 369

**N#CC#CCC1CC1**

- C-C: [C]#N + [C]#CCC1CC1 | 643
- C-C: [C]#CC#N + [CH2]C1CC1 | 530
- C-C: [CH2]C#CC#N + [CH]1CC1 | 363
- C-H: N#CC#C[CH]C1CC1 + [H] | 353
- C-H: N#CC#CC[C]1CC1 + [H] | 449
- C-H: N#CC#CCC1[CH]C1 + [H] | 457

**N#CC#CCC1CCC1**

- C-C: [C]#N + [C]#CCC1CCC1 | 644
- C-C: [C]#CC#N + [CH2]C1CCC1 | 542
- C-C: [CH2]C#CC#N + [CH]1CCC1 | 332
- C-H: N#CC#C[CH]C1CCC1 + [H] | 364
- C-H: N#CC#CC[C]1CCC1 + [H] | 416
- C-H: N#CC#CCC1[CH]CC1 + [H] | 421
- C-H: N#CC#CCC1C[CH]C1 + [H] | 419

**N#CCC#CCBr**

- C-C: [C]#N + [CH2]C#CCBr | 437
- C-C: [CH2]C#N + [C]#CCBr | 479
- C-C: [C]#CCC#N + [CH2]Br | 513
- C-Br: [CH2]C#CCC#N + [Br] | 238
- C-H: N#C[CH]C#CCBr + [H] | 351
- C-H: N#CCC#C[CH]Br + [H] | 371